Computed isomers (isolated molecules, 298.15 K):

C12H11F2NO2 (±0.3 kcal/mol)

isomer: relative enthalpy (kcal/mol)
O=C1NC(=O)[C@H](C(F)F)[C@H]1Cc1ccccc1: 0.0
O=C1NC(=O)[C@H](C(F)F)[C@@H]1Cc1ccccc1: 4.9

C8H15NO2 (±0.2 kcal/mol)

CC(=O)[C@H]1CO[C@H](N(C)C)C1: 0.0
CC(=O)[C@H]1CO[C@@H](N(C)C)C1: 0.1

C10H12O4 (±0.6 kcal/mol)

COC(=O)c1cccc(OCCO)c1: 0.0
CO[C@H](O)C(=O)OCc1ccccc1: 1.1
COC(=O)[C@H](O)COc1ccccc1: 1.5
COc1ccc(COCC(=O)O)cc1: 4.8
CC(=O)O/C=C/C=C/C=C\CC(=O)O: 6.4
O=C(CCO)[C@H](O)Oc1ccccc1: 7.2
COC(=O)COc1cccc(OC)c1: 12.6
C#CCCC(=O)O[C@H](C=C)CC(=O)O: 28.1

C7H7NO2 (±0.2 kcal/mol)

C=C[C@H]1C[C@H](C#N)C(=O)O1: 0.0
C=C[C@H]1C[C@@H](C#N)C(=O)O1: 0.3

C5H7F3OS (±0.5 kcal/mol)

CCSC(=O)CC(F)(F)F: 0.0
O=CC[C@H](S)CC(F)(F)F: 8.3
FC(F)(F)[C@H]1COCSC1: 12.6
CCCC(=S)OC(F)(F)F: 13.7
O[C@]1(C(F)(F)F)CC[C@@H]1S: 18.4
CS/C(C)=C/OC(F)(F)F: 20.2
CSCO/C=C/C(F)(F)F: 29.2
FC(F)(F)CSC[C@H]1CO1: 34.1

C10H10ClNO3 (±0.2 kcal/mol)

O=[N+]([O-])c1ccc(C[C@H](Cl)[C@H]2CO2)cc1: 0.0
O=[N+]([O-])c1ccc(C[C@H](Cl)[C@@H]2CO2)cc1: 1.0